Reaction enthalpies from bond strengths, computed (gas phase, 298.15 K, bond dissociation enthalpies in kJ/mol, from a machine-learned potential, ±2 kJ/mol):

C#Cc1c[nH]c2cc(N(C)C)ccc12 + hydrogen, [H][H] → CN(C)c1ccc2cc[nH]c2c1 + acetylene, C#C: ΔH -3 kJ/mol
  broken: C-C in C#Cc1c[nH]c2cc(N(C)C)ccc12 620, H-H in hydrogen, [H][H] 435
  formed: C-H in CN(C)c1ccc2cc[nH]c2c1 501, C-H in acetylene, C#C 557

NC(CCl)CCc1ccccc1 + chlorine, ClCl → hydrogen chloride, Cl + NC(CCl)CCc1cccc(Cl)c1: ΔH -125 kJ/mol
  broken: H-C in NC(CCl)CCc1ccccc1 470, Cl-Cl in chlorine, ClCl 242
  formed: H-Cl in hydrogen chloride, Cl 431, C-Cl in NC(CCl)CCc1cccc(Cl)c1 406

CCCC(O)CC(C)(C)C + bromine, BrBr → CC(C)(C)CC(O)Br + CCCBr: ΔH -41 kJ/mol
  broken: C-C in CCCC(O)CC(C)(C)C 354, Br-Br in bromine, BrBr 192
  formed: C-Br in CC(C)(C)CC(O)Br 288, C-Br in CCCBr 299